Computed deprotonation enthalpies (isolated molecules, 298.15 K, ±1.9 kJ/mol)

**CC(=O)C(C)(C)CBr**

ion formed: atom | deprotonation enthalpy (kJ/mol)
[CH2-]C(=O)C(C)(C)CBr: C | 1498

**CC(=O)C(C)(C)CC#N**

[CH2-]C(=O)C(C)(C)CC#N: C | 1486
CC(=O)C(C)(C)[CH-]C#N: C | 1513

**CC(=O)C(C)(C)CCN**

[CH2-]C(=O)C(C)(C)CCN: C | 1524

**CC(=O)C(C)(C)CCO**

[CH2-]C(=O)C(C)(C)CCO: C | 1485
CC(=O)C(C)(C)CC[O-]: O | 1541

**CC(=O)C(C)(C)CF**

[CH2-]C(=O)C(C)(C)CF: C | 1509

**CC(=O)C(C)(C)CO**

[CH2-]C(=O)C(C)(C)CO: C | 1488
CC(=O)C(C)(C)C[O-]: O | 1526

**CC(=O)CC(C)(C)Br**

[CH2-]C(=O)CC(C)(C)Br: C | 1498

**CC(=O)CC(C)(C)CN**

[CH2-]C(=O)CC(C)(C)CN: C | 1512
CC(=O)[CH-]C(C)(C)CN: C | 1514
CC(=O)CC(C)(C)C[NH-]: N | 1625

**CC(=O)CC(C)(C)N**

CC(=O)[CH-]C(C)(C)N: C | 1510
[CH2-]C(=O)CC(C)(C)N: C | 1513
CC(=O)CC(C)(C)[NH-]: N | 1608